Calculated conformers (isolated molecules, atoms numbered as in the SMILES, hydrogens last, ±0.4 kJ/mol)

**O=C(O)CCOC(=O)/C=C\c1ccc(F)cc1**

conformer	shape	ΔE (kJ/mol)
1	O1-C2-O3-H18 1°; O1-C2-C4-C5 -33°; C2-C4-C5-O6 -70°; C4-C5-O6-C7 -180°; C5-O6-C7-O8 1°	0.0
2	O1-C2-O3-H18 1°; O1-C2-C4-C5 -35°; C2-C4-C5-O6 -71°; C4-C5-O6-C7 -179°; C5-O6-C7-O8 1°	0.1
3	O1-C2-O3-H18 0°; O1-C2-C4-C5 3°; C2-C4-C5-O6 -174°; C4-C5-O6-C7 -80°; C5-O6-C7-O8 1°	3.5
4	O1-C2-O3-H18 -1°; O1-C2-C4-C5 -21°; C2-C4-C5-O6 -69°; C4-C5-O6-C7 -82°; C5-O6-C7-O8 1°	4.1
5	O1-C2-O3-H18 0°; O1-C2-C4-C5 -128°; C2-C4-C5-O6 62°; C4-C5-O6-C7 -173°; C5-O6-C7-O8 2°	7.3

**COC[C@H](F)Cc1ccc(N)cc1**

conformer	shape	ΔE (kJ/mol)
1	C1-O2-C3-C4 -177°; O2-C3-C4-F5 72°; C3-C4-C6-C7 -63°; C4-C6-C7-C8 95°; C9-C10-N11-H24 27°	0.0
2	C1-O2-C3-C4 -175°; O2-C3-C4-F5 -179°; C3-C4-C6-C7 51°; C4-C6-C7-C8 -100°; C9-C10-N11-H24 -28°	0.2
3	C1-O2-C3-C4 -76°; O2-C3-C4-F5 76°; C3-C4-C6-C7 -66°; C4-C6-C7-C8 -87°; C9-C10-N11-H24 -26°	1.2
4	C1-O2-C3-C4 179°; O2-C3-C4-F5 -173°; C3-C4-C6-C7 -172°; C4-C6-C7-C8 -76°; C9-C10-N11-H24 -154°	4.4
5	C1-O2-C3-C4 173°; O2-C3-C4-F5 -72°; C3-C4-C6-C7 49°; C4-C6-C7-C8 71°; C9-C10-N11-H24 27°	5.5

**CCN1CC[C@H](C)CC1=O**

conformer	shape	ΔE (kJ/mol)
1	C1-C2-N3-C4 -82°	0.0
2	C1-C2-N3-C4 83°	3.0
3	C1-C2-N3-C4 -92°	3.6
4	C1-C2-N3-C4 77°	13.6

**C=CCNc1cccc(N(C)C)c1**

conformer	shape	ΔE (kJ/mol)
1	C1-C2-C3-N4 2°; C2-C3-N4-C5 90°; C3-N4-C5-C6 158°; C8-C9-N10-C11 17°	0.0
2	C1-C2-C3-N4 120°; C2-C3-N4-C5 -176°; C3-N4-C5-C6 162°; C8-C9-N10-C11 162°	1.3
3	C1-C2-C3-N4 119°; C2-C3-N4-C5 -177°; C3-N4-C5-C6 -19°; C8-C9-N10-C11 -164°	1.6
4	C1-C2-C3-N4 -2°; C2-C3-N4-C5 -89°; C3-N4-C5-C6 21°; C8-C9-N10-C11 164°	2.0
5	C1-C2-C3-N4 1°; C2-C3-N4-C5 -70°; C3-N4-C5-C6 -16°; C8-C9-N10-C11 -19°	2.1